## Reaction enthalpies from bond strengths, computed (isolated molecules, 298.15 K, bond dissociation enthalpies in kJ/mol, from a machine-learned potential, ±2 kJ/mol)

O=C(O)N1CC(F)CC1=O + C → CC1CC(=O)N(C(=O)O)C1 + F; broken C-F in O=C(O)N1CC(F)CC1=O 466.4, C-H in C 438.0; formed C-C in CC1CC(=O)N(C(=O)O)C1 369.9, F-H in F 570.3; ΔH 904.4 - 940.2 = -35.8 kJ/mol